**Acidities, calculated (gas phase, 298.15 K, ±0.02 eV)**

C#CCCOCOC

ion formed: atom, deprotonation enthalpy (eV)
[C-]#CCCOCOC: C, 16.381

C#CCOCBr

[C-]#CCOCBr: C, 15.868

C#CCOCC#N

[C-]#CCOCC#N: C, 15.824
C#CCO[CH-]C#N: C, 16.061

C#CCOCC(=O)OC

C#CCO[CH-]C(=O)OC: C, 15.902
[C-]#CCOCC(=O)OC: C, 16.035

C#CCOCC(C)C

[C-]#CCOCC(C)C: C, 16.222

C#CCOCC(F)(F)F

[C-]#CCOCC(F)(F)F: C, 15.892

C#CCOCC(N)=O

C#CCOCC([NH-])=O: N, 15.456
[C-]#CCOCC(N)=O: C, 15.738
C#CCO[CH-]C(N)=O: C, 16.160

C#CCOCC=C

[C-]#CCOCC=C: C, 16.186